## Calculated enthalpies of isomers (isolated molecules, 298.15 K)

### C15H22FN3O3S (±1 kcal/mol)

| isomer | ΔH relative to the lowest isomer listed (kcal/mol) |
| --- | --- |
| CN1[C@H](F)CCC[C@@H]1O[C@H]1CCC[C@]1(N)OC(=O)c1ccns1 | 0.0 |
| C=C[C@H]1C[C@]2(S(=O)(=O)COc3cc(F)n[nH]3)CCC[C@@H]2CCN1 | 55.9 |

### C5H7NO2S (±0.19 kcal/mol)

| isomer | ΔH relative to the lowest isomer listed (kcal/mol) |
| --- | --- |
| CS[C@H]1C(=O)N[C@@H]1C=O | 0.0 |
| CS[C@H]1C(=O)N[C@H]1C=O | 1.1 |

### C12H18F3NO4 (±0.3 kcal/mol)

| isomer | ΔH relative to the lowest isomer listed (kcal/mol) |
| --- | --- |
| O/N=C/[C@H]1CC[C@@H]1OC[C@@H]1CC[C@H](OC(F)(F)F)CO1 | 0.0 |
| O/N=C/[C@H]1CC[C@H]1OC[C@@H]1CC[C@H](OC(F)(F)F)CO1 | 0.4 |
| O/N=C/[C@H]1CC[C@H]1OC[C@H]1CC[C@@H](OC(F)(F)F)CO1 | 1.4 |
| O/N=C/[C@H]1CC[C@H]1OC[C@@H]1CC[C@@H](OC(F)(F)F)CO1 | 2.2 |

### C8H12N2O3S2 (±0.2 kcal/mol)

| isomer | ΔH relative to the lowest isomer listed (kcal/mol) |
| --- | --- |
| C[C@H]1C[C@]1([C@@H](O)c1ncsn1)S(C)(=O)=O | 0.0 |
| C[C@H]1C[C@]1([C@H](O)c1ncsn1)S(C)(=O)=O | 0.4 |
| C[C@H]1C[C@@]1([C@H](O)c1ncsn1)S(C)(=O)=O | 0.8 |
| C[C@H]1C[C@@]1([C@@H](O)c1ncsn1)S(C)(=O)=O | 1.3 |

### C7H9FO3 (±0.2 kcal/mol)

| isomer | ΔH relative to the lowest isomer listed (kcal/mol) |
| --- | --- |
| CC(=O)C[C@H]1C(=O)OC[C@H]1F | 0.0 |
| CC(=O)C[C@H]1C(=O)OC[C@@H]1F | 1.0 |

### C10H10N2 (±0.2 kcal/mol)

| isomer | ΔH relative to the lowest isomer listed (kcal/mol) |
| --- | --- |
| N#C/C=C/Cc1ccc(N)cc1 | 0.0 |
| N#C/C=C\Cc1ccc(N)cc1 | 0.2 |

### C6H12N2O (±0.19 kcal/mol)

| isomer | ΔH relative to the lowest isomer listed (kcal/mol) |
| --- | --- |
| NCC/C(=N\O)C1CC1 | 0.0 |
| NCC/C(=N/O)C1CC1 | 0.1 |

### C11H10BrClO (±0.2 kcal/mol)

| isomer | ΔH relative to the lowest isomer listed (kcal/mol) |
| --- | --- |
| C=C(Br)CO/C=C\c1ccc(Cl)cc1 | 0.0 |
| C=C(Br)CO/C=C/c1ccc(Cl)cc1 | 0.7 |